## Heats of reaction (computed, isolated molecules, 298.15 K, ±0.6 to 1.3 kcal/mol)

reaction: type | reaction enthalpy (kcal/mol)
CC(Cl)(CN)c1nn[nH]n1 + Cl = CC(CN)c1nn[nH]n1 + ClCl: reverse of the chlorination of a saturated carbon | 29.6
CC(c1nn[nH]n1)C(N)Cl + Cl = CC(CN)c1nn[nH]n1 + ClCl: reverse of the chlorination of a saturated carbon | 35.7
CC(C)c1nn[nH]n1 + CN = CC(CN)c1nn[nH]n1 + C: reverse of the exchange of groups with methane | -5.2
CCN + CCc1nncs1 = CC(CN)c1nncs1 + C: reverse of the exchange of groups with methane | -5.2
NCC(CCl)c1nncs1 + Cl = CC(CN)c1nncs1 + ClCl: reverse of the chlorination of a saturated carbon | 28.2
CC(c1nncs1)C(N)Cl + Cl = CC(CN)c1nncs1 + ClCl: reverse of the chlorination of a saturated carbon | 35.6
CC(CN)c1nnc(Cl)s1 + Cl = CC(CN)c1nncs1 + ClCl: reverse of the chlorination of the aromatic ring | 26.1
C=NCC(C)NNCP(C)Oc1snnc1Cl + Cc1ccccc1 = CC(CN=Cc1ccccc1)NNCP(C)Oc1snnc1Cl + C: reverse of the exchange of groups with methane | -12.1
CC(CN=Cc1ccccc1)NNCP(CCl)Oc1snnc1Cl + Cl = CC(CN=Cc1ccccc1)NNCP(C)Oc1snnc1Cl + ClCl: reverse of the chlorination of a saturated carbon | 24.2
CC(CN=Cc1ccc([N+](=O)[O-])cc1)NNCP(C)Oc1snnc1Cl + O = CC(CN=Cc1ccccc1)NNCP(C)Oc1snnc1Cl + O[N+](=O)[O-]: reverse of the nitration of the aromatic ring with nitric acid | 26.5
CC(CN=Cc1cccc(Cl)c1)NNCP(C)Oc1snnc1Cl + Cl = CC(CN=Cc1ccccc1)NNCP(C)Oc1snnc1Cl + ClCl: reverse of the chlorination of the aromatic ring | 27.4